**Computed conformers (isolated molecules, atoms numbered as in the SMILES, hydrogens last, machine-learned potential, ±0.1 kcal/mol)**

**C=C(C)COCOCC(=O)O**

conformer: shape | relative energy (kcal/mol)
- 1: C1-C2-C4-O5 122°; C2-C4-O5-C6 -70°; C4-O5-C6-O7 -68°; O5-C6-O7-C8 -67°; C6-O7-C8-C9 -78° | 0.00
- 2: C1-C2-C4-O5 -6°; C2-C4-O5-C6 -86°; C4-O5-C6-O7 -76°; O5-C6-O7-C8 -61°; C6-O7-C8-C9 90° | 0.48
- 3: C1-C2-C4-O5 -122°; C2-C4-O5-C6 69°; C4-O5-C6-O7 68°; O5-C6-O7-C8 64°; C6-O7-C8-C9 179°; hydrogen bond O11-H···O7 1.92 Å | 0.48
- 4: C1-C2-C4-O5 -121°; C2-C4-O5-C6 69°; C4-O5-C6-O7 69°; O5-C6-O7-C8 67°; C6-O7-C8-C9 94°; hydrogen bond O11-H···O7 1.98 Å | 1.18
- 5: C1-C2-C4-O5 7°; C2-C4-O5-C6 83°; C4-O5-C6-O7 73°; O5-C6-O7-C8 65°; C6-O7-C8-C9 -179°; hydrogen bond O11-H···O7 1.92 Å | 1.19

**C=C(C)COCOCC(=O)OC**

- 1: C1-C2-C4-O5 -122°; C2-C4-O5-C6 69°; C4-O5-C6-O7 68°; O5-C6-O7-C8 67°; C6-O7-C8-C9 78° | 0.00
- 2: C1-C2-C4-O5 1°; C2-C4-O5-C6 -180°; C4-O5-C6-O7 68°; O5-C6-O7-C8 66°; C6-O7-C8-C9 75° | 0.44
- 3: C1-C2-C4-O5 -2°; C2-C4-O5-C6 172°; C4-O5-C6-O7 -68°; O5-C6-O7-C8 -65°; C6-O7-C8-C9 -82° | 1.57
- 4: C1-C2-C4-O5 -116°; C2-C4-O5-C6 109°; C4-O5-C6-O7 -59°; O5-C6-O7-C8 -65°; C6-O7-C8-C9 167° | 2.13
- 5: C1-C2-C4-O5 1°; C2-C4-O5-C6 180°; C4-O5-C6-O7 -65°; O5-C6-O7-C8 -65°; C6-O7-C8-C9 169° | 2.34

**C=C(C)COCOCC(C)=O**

- 1: C1-C2-C4-O5 123°; C2-C4-O5-C6 -69°; C4-O5-C6-O7 -67°; O5-C6-O7-C8 -66°; C6-O7-C8-C9 176° | 0.00
- 2: C1-C2-C4-O5 121°; C2-C4-O5-C6 -72°; C4-O5-C6-O7 -69°; O5-C6-O7-C8 -67°; C6-O7-C8-C9 -75° | 0.50
- 3: C1-C2-C4-O5 -5°; C2-C4-O5-C6 -170°; C4-O5-C6-O7 73°; O5-C6-O7-C8 58°; C6-O7-C8-C9 -89° | 0.51
- 4: C1-C2-C4-O5 -1°; C2-C4-O5-C6 179°; C4-O5-C6-O7 -68°; O5-C6-O7-C8 -66°; C6-O7-C8-C9 -76° | 0.86
- 5: C1-C2-C4-O5 124°; C2-C4-O5-C6 173°; C4-O5-C6-O7 -68°; O5-C6-O7-C8 -67°; C6-O7-C8-C9 -77° | 0.94

**C=C(C)COCOCCC#N**

- 1: C1-C2-C4-O5 5°; C2-C4-O5-C6 179°; C4-O5-C6-O7 -65°; O5-C6-O7-C8 -63°; C6-O7-C8-C9 162° | 0.00
- 2: C1-C2-C4-O5 -122°; C2-C4-O5-C6 103°; C4-O5-C6-O7 -62°; O5-C6-O7-C8 -65°; C6-O7-C8-C9 172° | 0.67
- 3: C1-C2-C4-O5 -1°; C2-C4-O5-C6 174°; C4-O5-C6-O7 -69°; O5-C6-O7-C8 -62°; C6-O7-C8-C9 -169° | 0.96
- 4: C1-C2-C4-O5 121°; C2-C4-O5-C6 -115°; C4-O5-C6-O7 64°; O5-C6-O7-C8 62°; C6-O7-C8-C9 172° | 1.03
- 5: C1-C2-C4-O5 7°; C2-C4-O5-C6 84°; C4-O5-C6-O7 73°; O5-C6-O7-C8 66°; C6-O7-C8-C9 173° | 1.10

**C=C(C)COCOCCCl**

- 1: C1-C2-C4-O5 123°; C2-C4-O5-C6 -71°; C4-O5-C6-O7 -69°; O5-C6-O7-C8 -71°; C6-O7-C8-C9 90° | 0.00
- 2: C1-C2-C4-O5 126°; C2-C4-O5-C6 177°; C4-O5-C6-O7 67°; O5-C6-O7-C8 66°; C6-O7-C8-C9 -180° | 0.26
- 3: C1-C2-C4-O5 7°; C2-C4-O5-C6 84°; C4-O5-C6-O7 72°; O5-C6-O7-C8 67°; C6-O7-C8-C9 178° | 0.44
- 4: C1-C2-C4-O5 126°; C2-C4-O5-C6 175°; C4-O5-C6-O7 67°; O5-C6-O7-C8 64°; C6-O7-C8-C9 171° | 0.49
- 5: C1-C2-C4-O5 125°; C2-C4-O5-C6 176°; C4-O5-C6-O7 66°; O5-C6-O7-C8 66°; C6-O7-C8-C9 177° | 0.54

**C=C(C)COCOCN**

- 1: C1-C2-C4-O5 122°; C2-C4-O5-C6 -70°; C4-O5-C6-O7 -68°; O5-C6-O7-C8 -70°; C6-O7-C8-N9 84° | 0.00
- 2: C1-C2-C4-O5 -127°; C2-C4-O5-C6 -176°; C4-O5-C6-O7 -67°; O5-C6-O7-C8 -67°; C6-O7-C8-N9 -174° | 0.74
- 3: C1-C2-C4-O5 127°; C2-C4-O5-C6 -67°; C4-O5-C6-O7 -176°; O5-C6-O7-C8 68°; C6-O7-C8-N9 171° | 2.68
- 4: C1-C2-C4-O5 8°; C2-C4-O5-C6 84°; C4-O5-C6-O7 -173°; O5-C6-O7-C8 -65°; C6-O7-C8-N9 89° | 2.68